**Tautomers, computed (gas phase, 298.15 K, ±0.5 kcal/mol)**

| tautomer A | tautomer B | ΔH (A to B) (kcal/mol) | ΔG (A to B) (kcal/mol) |
| --- | --- | --- | --- |
| O=CCOC1CCSCC1NOC=O | O=CONC1CSCCC1OC=CO | 4.4 | 4.0 |
| O=CCOc1n[nH]c(F)n1 | O=CCOc1nnc(F)[nH]1 | 7.0 | 7.0 |
| O=CCOc1n[nH]c(F)n1 | OC=COc1n[nH]c(F)n1 | 6.4 | 6.4 |
| O=CCOc1n[nH]c(F)n1 | OC=COc1nnc(F)[nH]1 | 12.6 | 12.9 |
| O=CCOc1n[nH]c(F)n1 | OC=COc1nc(F)n[nH]1 | 7.7 | 7.3 |